Bond strengths (computed, isolated molecules, 298.15 K, from a machine-learned potential, ±0.5 kcal/mol)

**CCCSCC(F)(F)F**

bond: radicals formed, bond dissociation enthalpy (kcal/mol)
C-S: CCC[S] + [CH2]C(F)(F)F, 74.2
C-S: [CH2]CC + FC(F)(F)C[S], 74.5
C-C: [CH2]C (ethyl radical) + [CH2]SCC(F)(F)F, 82.6
C-C: [CH3] (methyl radical) + [CH2]CSCC(F)(F)F, 88.3
C-C: [CH2]SCCC + F[C](F)F, 91.1
C-H: CCCS[CH]C(F)(F)F + [H] (hydrogen atom), 93.6
C-H: CC[CH]SCC(F)(F)F + [H] (hydrogen atom), 94.1
C-H: C[CH]CSCC(F)(F)F + [H] (hydrogen atom), 96.8
C-H: [CH2]CCSCC(F)(F)F + [H] (hydrogen atom), 101.8
C-F: CCCSC[C](F)F + [F] (fluorine atom), 126.0

**CCCSCC1CC1**

C-S: CCC[S] + [CH2]C1CC1, 70.9
C-S: [CH2]CC + [S]CC1CC1, 73.7
C-C: [CH2]C (ethyl radical) + [CH2]SCC1CC1, 81.6
C-C: [CH3] (methyl radical) + [CH2]CSCC1CC1, 88.6
C-C: [CH2]SCCC + [CH]1CC1, 91.0
C-H: CCCS[CH]C1CC1 + [H] (hydrogen atom), 92.1
C-H: CC[CH]SCC1CC1 + [H] (hydrogen atom), 93.3
C-H: C[CH]CSCC1CC1 + [H] (hydrogen atom), 97.3
C-H: [CH2]CCSCC1CC1 + [H] (hydrogen atom), 101.5
C-H: CCCSC[C]1CC1 + [H] (hydrogen atom), 106.8
C-H: CCCSCC1[CH]C1 + [H] (hydrogen atom), 108.6